## Calculated bonds broken and formed (gas phase, 298.15 K, bond dissociation enthalpies in kJ/mol, from a machine-learned potential, ±2 kJ/mol)

COCc1cccnc1COC + ammonia, N -> CON + COCc1cccnc1C
Broken: O-C in COCc1cccnc1COC 310.2, N-H in ammonia, N 448.6
Formed: O-N in CON 231.3, C-H in COCc1cccnc1C 380.8
ΔH = 758.8 - 612.1 = 146.7 kJ/mol